Deprotonation enthalpies, calculated (isolated molecules, 298.15 K, machine-learned potential, ±0.5 kcal/mol)

CCc1ccc2cccc(OC(C)=O)c2c1

| ion formed | atom | deprotonation enthalpy (kcal/mol) |
| --- | --- | --- |
| [CH2-]C(=O)Oc1cccc2ccc(CC)cc12 | C | 360.0 |

O=C(NCS)c1cccc(C2CC2)c1

| ion formed | atom | deprotonation enthalpy (kcal/mol) |
| --- | --- | --- |
| O=C(NC[S-])c1cccc(C2CC2)c1 | S | 342.4 |
| O=C([N-]CS)c1cccc(C2CC2)c1 | N | 345.5 |

N#CCOP(=O)(O)O

| ion formed | atom | deprotonation enthalpy (kcal/mol) |
| --- | --- | --- |
| N#CCOP(=O)([O-])O | O | 316.8 |
| N#C[CH-]OP(=O)(O)O | C | 353.9 |

CC(N)CCCO

| ion formed | atom | deprotonation enthalpy (kcal/mol) |
| --- | --- | --- |
| CC(N)CCC[O-] | O | 375.6 |